A distorted molecule: computed positions (Å), relaxed positions (Å), forces (eV/Å, ±0.009) and work on the way back, half of force times distance (eV); atoms in the order of the SMILES, hydrogens last

O=C1OC[C@H](B(O)O)[C@H]1C1CC1

Positions:
O1 -0.66 -0.77 2.99
C2 -0.84 -0.51 1.72
O3 -2.24 -0.73 1.38
C4 -2.59 -0.61 -0.01
C5 -1.11 0.41 -0.61
B6 -0.72 0.18 -2.11
O7 -1.74 -0.33 -2.94
O8 0.54 0.56 -2.43
C9 -0.25 -0.39 0.53
C10 0.87 0.64 0.77
C11 2.18 0.11 1.53
C12 2.35 0.43 0.29
H13 -3.40 0.20 -0.28
H14 -2.46 -1.48 -0.56
H15 -1.18 1.27 -0.34
H16 -1.28 -0.66 -3.77
H17 1.03 0.69 -1.84
H18 0.36 -1.28 0.26
H19 0.80 1.70 1.23
H20 2.41 -1.06 1.84
H21 2.56 0.83 2.49
H22 2.31 -0.47 -0.46
H23 2.96 1.30 -0.01

Relaxed positions:
O1 -0.65 -0.71 2.91
C2 -0.99 -0.59 1.78
O3 -2.28 -0.70 1.39
C4 -2.39 -0.54 -0.04
C5 -1.15 0.22 -0.46
B6 -0.75 0.11 -1.98
O7 -1.67 -0.36 -2.86
O8 0.48 0.49 -2.45
C9 -0.12 -0.29 0.56
C10 1.03 0.62 0.87
C11 2.20 0.09 1.63
C12 2.36 0.43 0.17
H13 -3.32 -0.02 -0.24
H14 -2.44 -1.53 -0.50
H15 -1.31 1.28 -0.23
H16 -1.34 -0.36 -3.76
H17 1.07 0.77 -1.75
H18 0.28 -1.27 0.24
H19 0.74 1.64 1.08
H20 2.18 -0.95 1.90
H21 2.67 0.74 2.35
H22 2.46 -0.39 -0.52
H23 2.93 1.32 -0.08

Forces:
O1 0.74 2.11 -6.69
C2 -7.66 -4.57 10.51
O3 -0.19 0.43 -0.50
C4 1.93 6.30 -0.13
C5 -1.49 -14.45 -0.37
B6 -1.44 -0.10 0.96
O7 3.11 0.01 -0.64
O8 -11.59 -3.76 -15.40
C9 6.68 4.89 -6.37
C10 4.05 1.01 2.46
C11 0.03 -3.29 11.57
C12 0.02 1.28 -9.95
H13 1.06 -2.53 1.05
H14 -0.50 -1.47 -0.75
H15 -1.12 9.94 3.31
H16 -1.00 0.58 0.85
H17 11.39 3.26 14.11
H18 -1.01 0.06 -0.22
H19 -0.99 -1.98 -1.18
H20 -1.24 3.08 -0.55
H21 -1.06 -1.99 -2.99
H22 0.76 1.78 1.14
H23 -0.48 -0.58 -0.24

Work:
O1 0.33
C2 1.07
O3 0.01
C4 0.42
C5 1.37
B6 0.09
O7 0.08
O8 0.63
C9 0.58
C10 0.44
C11 0.61
C12 0.60
H13 0.34
H14 0.01
H15 0.30
H16 0.12
H17 0.99
H18 0.04
H19 0.18
H20 0.30
H21 0.24
H22 0.09
H23 0.01

Sum of the work: 8.87 eV. Energy above the relaxed shape: 8.66 eV